Bonds broken and formed (computed, gas phase, 298.15 K, bond dissociation enthalpies in kcal/mol, machine-learned potential, ±0.6 kcal/mol)

C#Cc1nc(C(=O)OC)cs1 + methane (C) -> methyl acetate (COC(C)=O) + C#Cc1nccs1; broken C-C in C#Cc1nc(C(=O)OC)cs1 107.4, C-H in methane (C) 104.7; formed C-C in methyl acetate (COC(C)=O) 94.5, C-H in C#Cc1nccs1 114.6; ΔH 212.1 - 209.1 = 3.0 kcal/mol

C#Cc1cccc(S(=O)(=O)NCC(=O)OC)c1 + water (O) -> hydroxyacetylene (C#CO) + COC(=O)CNS(=O)(=O)c1ccccc1; broken C-C in C#Cc1cccc(S(=O)(=O)NCC(=O)OC)c1 139.5, O-H in water (O) 118.6; formed C-O in hydroxyacetylene (C#CO) 122.4, C-H in COC(=O)CNS(=O)(=O)c1ccccc1 113.1; ΔH 258.1 - 235.5 = 22.6 kcal/mol